Calculated conformers (isolated molecules, atoms numbered as in the SMILES, hydrogens last, ±0.004 eV)

**OC[C@H]1CC[C@@H]1c1ccco1**

| conformer | shape | energy above the lowest (eV) |
| --- | --- | --- |
| 1 | H12-O1-C2-C3 47°; O1-C2-C3-C4 -176°; C5-C6-C7-C8 3° | 0.000 |
| 2 | H12-O1-C2-C3 -179°; O1-C2-C3-C4 -51°; C5-C6-C7-C8 129° | 0.030 |
| 3 | H12-O1-C2-C3 54°; O1-C2-C3-C4 -176°; C5-C6-C7-C8 -110° | 0.048 |
| 4 | H12-O1-C2-C3 -173°; O1-C2-C3-C4 -50°; C5-C6-C7-C8 1° | 0.057 |
| 5 | H12-O1-C2-C3 -179°; O1-C2-C3-C4 -172°; C5-C6-C7-C8 129° | 0.089 |

**OC[C@H]1CC[C@H]1c1cccs1**

| conformer | shape | energy above the lowest (eV) |
| --- | --- | --- |
| 1 | H12-O1-C2-C3 -74°; O1-C2-C3-C4 -47°; C5-C6-C7-C8 -6° | 0.000 |
| 2 | H12-O1-C2-C3 78°; O1-C2-C3-C4 -178°; C5-C6-C7-C8 19° | 0.007 |
| 3 | H12-O1-C2-C3 -62°; O1-C2-C3-C4 -39°; C5-C6-C7-C8 13° | 0.033 |
| 4 | H12-O1-C2-C3 64°; O1-C2-C3-C4 68°; C5-C6-C7-C8 7° | 0.055 |
| 5 | H12-O1-C2-C3 -175°; O1-C2-C3-C4 68°; C5-C6-C7-C8 15° | 0.081 |

**OCC[C@H]1CC[C@@H]1Br**

| conformer | shape | energy above the lowest (eV) |
| --- | --- | --- |
| 1 | H9-O1-C2-C3 -81°; O1-C2-C3-C4 72°; C2-C3-C4-C5 -173° | 0.000 |
| 2 | H9-O1-C2-C3 166°; O1-C2-C3-C4 -65°; C2-C3-C4-C5 -176° | 0.049 |
| 3 | H9-O1-C2-C3 -178°; O1-C2-C3-C4 -179°; C2-C3-C4-C5 -173° | 0.062 |
| 4 | H9-O1-C2-C3 -179°; O1-C2-C3-C4 -178°; C2-C3-C4-C5 71° | 0.078 |

19
OCC[C@H]1CC[C@@H]1Br conformer 1, 0.000 eV
O -1.770 1.130 1.645
C -2.051 0.995 0.262
C -0.798 0.982 -0.599
C 0.033 -0.278 -0.488
C 1.413 -0.329 -1.192
C 1.953 -1.159 -0.004
C 0.792 -0.589 0.812
Br -0.058 -1.768 2.109
H -1.523 0.269 1.994
H -2.647 0.096 0.074
H -2.663 1.856 -0.003
H -1.094 1.108 -1.645
H -0.186 1.848 -0.332
H -0.552 -1.155 -0.774
H 1.451 -0.784 -2.178
H 1.866 0.661 -1.230
H 2.958 -0.965 0.359
H 1.823 -2.226 -0.175
H 1.054 0.309 1.364

19
OCC[C@H]1CC[C@@H]1Br conformer 2, 0.049 eV
O -0.123 2.433 -1.306
C 1.030 1.648 -1.031
C 0.632 0.193 -1.159
C -0.387 -0.224 -0.124
C -0.830 -1.706 -0.041
C -0.889 -1.560 1.498
C 0.061 -0.372 1.338
Br -0.153 1.136 2.542
H 0.041 3.331 -1.016
H 1.829 1.882 -1.740
H 1.398 1.848 -0.021
H 1.527 -0.429 -1.066
H 0.226 0.028 -2.160
H -1.264 0.421 -0.169
H -0.027 -2.374 -0.351
H -1.748 -1.979 -0.555
H -0.557 -2.387 2.120
H -1.872 -1.225 1.823
H 1.107 -0.662 1.417

19
OCC[C@H]1CC[C@@H]1Br conformer 3, 0.062 eV
O -2.258 -0.102 2.459
C -0.972 -0.258 1.875
C -1.148 -0.228 0.373
C 0.156 -0.413 -0.367
C 0.183 -0.256 -1.908
C 1.574 0.407 -1.780
C 1.200 0.714 -0.328
Br 2.600 0.636 1.013
H -2.159 -0.090 3.412
H -0.301 0.544 2.193
H -0.521 -1.209 2.177
H -1.851 -1.013 0.087
H -1.601 0.725 0.090
H 0.638 -1.353 -0.091
H 0.112 -1.163 -2.503
H -0.574 0.454 -2.239
H 1.818 1.249 -2.421
H 2.369 -0.335 -1.826
H 0.735 1.690 -0.215

19
OCC[C@H]1CC[C@@H]1Br conformer 4, 0.078 eV
O -2.725 -0.489 1.894
C -1.545 0.194 1.495
C -1.159 -0.310 0.123
C 0.119 0.325 -0.371
C 1.477 -0.049 0.280
C 2.124 0.037 -1.123
C 0.718 -0.170 -1.691
Br 0.224 0.759 -3.317
H -2.986 -0.167 2.757
H -1.715 1.274 1.459
H -0.731 0.003 2.204
H -1.039 -1.395 0.170
H -1.974 -0.103 -0.574
H 0.028 1.412 -0.412
H 1.865 0.613 1.050
H 1.460 -1.072 0.654
H 2.886 -0.687 -1.397
H 2.480 1.044 -1.331
H 0.492 -1.219 -1.869